**Conformers (calculated, gas phase, atoms numbered as in the SMILES, hydrogens last, ±0.4 kJ/mol)**

CC(=O)[C@@H]1CCC[C@@H]2CCC[C@@](OC(C)C)(B(O)O)[C@H]21:

conformer  shape                                                                                                                                                                                                                                                         relative energy (kJ/mol)
1          C1-C2-C4-C5 71°; C11-C12-O13-C14 76°; C12-O13-C14-C15 -143°; C11-C12-B17-O18 145°; C12-B17-O18-H45 178°; C2 on C4 equatorial; C9 on C8 equatorial; C12 on C20 equatorial; C7 on C8 equatorial; O13 on C12 equatorial; B17 on C12 axial; C4 on C20 equatorial  0.0
2          C1-C2-C4-C5 -93°; C11-C12-O13-C14 59°; C12-O13-C14-C15 122°; C11-C12-B17-O18 145°; C12-B17-O18-H45 178°                                                                                                                                                       17.7

CC(=O)[C@@H]1CCC[C@@H]2CCNC[C@@H]2[C@@H]1C:

conformer  shape                                                     relative energy (kJ/mol)
1          C1-C2-C4-C5 -172°; C7 on C8 equatorial; C14 on C13 axial  0.0
2          C1-C2-C4-C5 22°; C7 on C8 equatorial; C14 on C13 axial    5.1
3          C1-C2-C4-C5 -46°; C7 on C8 equatorial; C14 on C13 axial   5.3
4          C1-C2-C4-C5 -151°; C7 on C8 axial; C14 on C13 equatorial  9.6

CC(=O)[C@@H]1CCC[C@@H]2CCNC[C@@H]2[C@H]1C:

conformer  shape                                                    relative energy (kJ/mol)
1          C1-C2-C4-C5 54°; C7 on C8 axial; C14 on C13 equatorial   0.0
2          C1-C2-C4-C5 -75°; C7 on C8 equatorial; C14 on C13 axial  7.5
3          C1-C2-C4-C5 -90°; C7 on C8 axial; C14 on C13 equatorial  9.5
4          C1-C2-C4-C5 67°; C7 on C8 axial; C14 on C13 equatorial   9.7